# Vibrations (calculated, gas phase, harmonic)

## CO[C@](O)(CNC(C)=O)S(C)(=O)=O, C6H13NO5S

Vibrational wavenumbers, cm⁻¹: 55, 62, 75, 86, 93, 157, 166, 178, 199, 208, 234, 261, 278, 312, 328, 360, 371, 426, 465, 489, 517, 548, 594, 604, 674, 693, 736, 787, 860, 960, 974, 984, 1013, 1019, 1064, 1110, 1132, 1145, 1182, 1183, 1212, 1236, 1304, 1330, 1344, 1352, 1385, 1407, 1451, 1459, 1465, 1471, 1479, 1488, 1494, 1509, 1522, 1566, 1717, 3040, 3059, 3068, 3075, 3123, 3139, 3152, 3165, 3168, 3171, 3200, 3462, 3634
Zero-point energy: 545.7 kJ/mol
Entropy at 298.15 K (vibrations below 60 cm^-1 counted as 60): 509.5 J/(mol K)
Rotational constants (GHz): 1.016, 0.642, 0.500

## CO[C@](O)(CNC(C)=O)c1ccc(Cl)cc1, C11H14ClNO3

Vibrational wavenumbers, cm⁻¹: 26, 41, 50, 58, 82, 98, 123, 161, 172, 200, 228, 263, 276, 317, 331, 357, 402, 419, 450, 465, 492, 506, 529, 610, 625, 639, 648, 690, 733, 739, 773, 840, 849, 862, 969, 976, 985, 995, 1019, 1036, 1064, 1089, 1114, 1118, 1125, 1143, 1184, 1188, 1194, 1233, 1253, 1302, 1312, 1322, 1334, 1389, 1410, 1424, 1469, 1472, 1480, 1489, 1495, 1498, 1525, 1528, 1574, 1622, 1644, 1715, 3032, 3061, 3078, 3111, 3139, 3146, 3150, 3153, 3187, 3206, 3211, 3223, 3543, 3667
Zero-point energy: 631.9 kJ/mol
Entropy at 298.15 K (vibrations below 60 cm^-1 counted as 60): 541.9 J/(mol K)
Rotational constants (GHz): 1.298, 0.200, 0.195

## CO[C@](O)(CO)B(O)O, C3H9BO5

Vibrational wavenumbers, cm⁻¹: 50, 107, 123, 141, 166, 211, 248, 318, 350, 382, 438, 472, 517, 552, 573, 627, 684, 691, 751, 904, 992, 1030, 1056, 1070, 1095, 1114, 1184, 1186, 1217, 1255, 1319, 1374, 1428, 1460, 1465, 1478, 1502, 1507, 1519, 3014, 3062, 3091, 3126, 3148, 3752, 3809, 3811, 3853
Zero-point energy: 378.2 kJ/mol
Entropy at 298.15 K (vibrations below 60 cm^-1 counted as 60): 412.2 J/(mol K)
Rotational constants (GHz): 2.035, 1.286, 1.149

## CO[C@](O)(CO)CC#N, C5H9NO3

Vibrational wavenumbers, cm⁻¹: 68, 91, 113, 142, 192, 228, 268, 355, 364, 377, 400, 436, 466, 556, 623, 655, 783, 909, 922, 968, 1069, 1083, 1108, 1140, 1177, 1187, 1218, 1242, 1308, 1353, 1370, 1412, 1456, 1469, 1476, 1505, 1512, 1524, 2303, 3032, 3053, 3077, 3112, 3132, 3140, 3156, 3752, 3816
Zero-point energy: 383.4 kJ/mol
Entropy at 298.15 K (vibrations below 60 cm^-1 counted as 60): 408.3 J/(mol K)
Rotational constants (GHz): 2.184, 1.301, 0.976

## CO[C@](O)(CO)CCC#N, C6H11NO3

Vibrational wavenumbers, cm⁻¹: 47, 100, 109, 125, 139, 181, 226, 253, 297, 361, 382, 386, 424, 440, 514, 547, 614, 682, 767, 778, 909, 951, 975, 1056, 1082, 1095, 1119, 1130, 1167, 1188, 1210, 1256, 1266, 1312, 1331, 1368, 1396, 1420, 1458, 1473, 1486, 1497, 1503, 1514, 1527, 2299, 3026, 3052, 3069, 3078, 3107, 3110, 3127, 3129, 3154, 3755, 3813
Zero-point energy: 459.2 kJ/mol
Entropy at 298.15 K (vibrations below 60 cm^-1 counted as 60): 433.7 J/(mol K)
Rotational constants (GHz): 2.228, 0.736, 0.657